Dog cut from gold, Au52, computed

Root-mean-square spreads of the atoms along three axes (Å): as cut 5.5 × 3.1 × 1.9, relaxed 4.5 × 2.3 × 2.0

Energy released: 20.9 eV, error not measured